Computed bond dissociation enthalpies of C=CC=CC=CC (isolated molecules, 298.15 K, machine-learned potential, ±0.019 eV)

| bond | radicals formed | bond dissociation enthalpy (eV) |
| --- | --- | --- |
| C-C | [CH]=C (vinyl radical) + [CH]=CC=CC | 5.095 |
| C-C | [CH]=CC=C + [CH]=CC | 5.131 |
| C-C | [CH]=CC=CC=C + [CH3] (methyl radical) | 4.448 |
| C-H | [CH]=CC=CC=CC + [H] (hydrogen atom) | 4.849 |
| C-H | C=[C]C=CC=CC + [H] (hydrogen atom) | 4.178 |
| C-H | C=C[C]=CC=CC + [H] (hydrogen atom) | 4.500 |
| C-H | C=CC=[C]C=CC + [H] (hydrogen atom) | 4.479 |
| C-H | C=CC=C[C]=CC + [H] (hydrogen atom) | 4.218 |
| C-H | C=CC=CC=[C]C + [H] (hydrogen atom) | 4.721 |
| C-H | [CH2]C=CC=CC=C + [H] (hydrogen atom) | 3.437 |